Computed forces (±0.2 kcal/mol/Å), one bond to hydrogen stretched or pressed. Atoms in the order of the SMILES, hydrogens last

molecule,bond,relaxed length (Å),length (Å),"force on H, away from its neighbour (kcal/mol/Å)",energy above the relaxed shape (kcal/mol)
CC#C/C(C)=C\c1ccc(Cl)cc1,C1–H16,1.088,1.000,86.3,3.5
C[S@@](=O)[C@H]1C=C[C@@H](CC(=O)O)C=C1,C8–H22,1.091,1.200,-60.8,3.7
CO[C@@H]1N[C@H]1CN,C5–H13,1.083,1.192,-63.0,3.8
CP(C)CCl,C1–H8,1.090,1.198,-60.9,3.7
CC/C=N\OC(=O)CNC(C)=O,C1–H15,1.087,1.196,-61.1,3.6
O=C(/C=C\Br)OCOc1ccccc1,C7–H17,1.088,0.957,147.5,8.4
C=C[C@H](C[C@H](C=C)C(F)F)c1ccco1,C7–H24,1.080,1.187,-64.3,3.8